## Effects of one substituent (calculated, isolated molecules, 298.15 K, ±1.9 kJ/mol)

### Bond dissociation enthalpy

| substituent | molecule | product | bond dissociation enthalpy (kJ/mol) |
| --- | --- | --- | --- |
| hydroxy | OCCCCOO | [CH2]CO + [CH2]COO | 385 |
| benzyl | OOCCCCCc1ccccc1 | [CH2]COO + [CH2]CCc1ccccc1 | 376 |
| acetoxy | CC(=O)OCCCCOO | [CH2]COC(C)=O + [CH2]COO | 393 |
| cyano | N#CCCCCOO | [CH2]CC#N + [CH2]COO | 393 |
| methylthio | CSCCCCOO | [CH2]CSC + [CH2]COO | 372 |
| H | CCCCOO | [CH2]C + [CH2]COO | 374 |
| trifluoromethyl | OOCCCCC(F)(F)F | [CH2]COO + [CH2]CC(F)(F)F | 380 |
| vinyl | C=CCCCCOO | [CH2]CC=C + [CH2]COO | 376 |

| substituent | molecule | product | bond dissociation enthalpy (kJ/mol) |
| --- | --- | --- | --- |
| H | CSC(=O)CC(F)F | [CH3] + O=C([S])CC(F)F | 329 |
| methoxycarbonyl | COC(=O)CSC(=O)CC(F)F | [CH2]C(=O)OC + O=C([S])CC(F)F | 305 |
| cyanomethyl | N#CCCSC(=O)CC(F)F | [CH2]CC#N + O=C([S])CC(F)F | 330 |
| dihydroxyboryl | O=C(CC(F)F)SCB(O)O | O=C([S])CC(F)F + [CH2]B(O)O | 325 |
| chloro | O=C(CC(F)F)SCCl | O=C([S])CC(F)F + [CH2]Cl | 308 |
| chloromethyl | O=C(CC(F)F)SCCCl | O=C([S])CC(F)F + [CH2]CCl | 327 |

### Hydrolysis of the C(=O)-O bond with O

| substituent | molecule | product | reaction enthalpy (kJ/mol) |
| --- | --- | --- | --- |
| hydroxy | O=C(CCl)OCO | O=C(O)CCl + OCO | 15 |
| vinyl | C=CCOC(=O)CCl | C=CCO + O=C(O)CCl | 17 |
| cyano | N#CCOC(=O)CCl | N#CCO + O=C(O)CCl | 7 |
| methylsulfonyl | CS(=O)(=O)COC(=O)CCl | CS(=O)(=O)CO + O=C(O)CCl | -3 |
| acetyl | CC(=O)COC(=O)CCl | CC(=O)CO + O=C(O)CCl | 5 |
| dimethylamino | CN(C)COC(=O)CCl | CN(C)CO + O=C(O)CCl | 19 |
| bromo | O=C(CCl)OCBr | O=C(O)CCl + OCBr | 1 |
| amino | NCOC(=O)CCl | NCO + O=C(O)CCl | 18 |
| aminomethyl | NCCOC(=O)CCl | NCCO + O=C(O)CCl | 13 |
| methyl | CCOC(=O)CCl | CCO + O=C(O)CCl | 22 |
| fluoro | O=C(CCl)OCF | O=C(O)CCl + OCF | -1 |
| H | COC(=O)CCl | CO + O=C(O)CCl | 22 |
| methylthio | CSCOC(=O)CCl | CSCO + O=C(O)CCl | 9 |
| phenyl | O=C(CCl)OCc1ccccc1 | O=C(O)CCl + OCc1ccccc1 | 20 |
| cyclopropyl | O=C(CCl)OCC1CC1 | O=C(O)CCl + OCC1CC1 | 19 |
| ethyl | CCCOC(=O)CCl | CCCO + O=C(O)CCl | 22 |
| carbamoyl | NC(=O)COC(=O)CCl | NC(=O)CO + O=C(O)CCl | 9 |
| acetamido | CC(=O)NCOC(=O)CCl | CC(=O)NCO + O=C(O)CCl | 12 |
| benzyl | O=C(CCl)OCCc1ccccc1 | O=C(O)CCl + OCCc1ccccc1 | 17 |
| carboxy | O=C(O)COC(=O)CCl | O=C(O)CCl + O=C(O)CO | 6 |
| ethynyl | C#CCOC(=O)CCl | C#CCO + O=C(O)CCl | 13 |
| hydroxymethyl | O=C(CCl)OCCO | O=C(O)CCl + OCCO | 16 |
| mercapto | O=C(CCl)OCS | O=C(O)CCl + OCS | 14 |
| methoxy | COCOC(=O)CCl | COCO + O=C(O)CCl | 6 |
| trifluoromethyl | O=C(CCl)OCC(F)(F)F | O=C(O)CCl + OCC(F)(F)F | 6 |
| tert-butyl | CC(C)(C)COC(=O)CCl | CC(C)(C)CO + O=C(O)CCl | 22 |
| formyl | O=CCOC(=O)CCl | O=C(O)CCl + O=CCO | 3 |
| chloro | O=C(CCl)OCCl | O=C(O)CCl + OCCl | 0 |
| nitro | O=C(CCl)OC[N+](=O)[O-] | O=C(O)CCl + O=[N+]([O-])CO | -2 |
| isopropyl | CC(C)COC(=O)CCl | CC(C)CO + O=C(O)CCl | 22 |